Computed reaction thermochemistry (isolated molecules, 298.15 K, machine-learned potential, ±3 kJ/mol)

reaction	heat of reaction (kJ/mol)
O=C(O)CC(=O)C1CO1 + methanol (CO) → COC(O)(CC(=O)O)C1CO1	-57
CC#CCC(=C=O)CO + methane (C) → propyne (C#CC) + CCC(=C=O)CO	21
Nc1ccc(Br)s1 + chlorine (ClCl) → Nc1cc(Cl)c(Br)s1 + hydrogen chloride (Cl)	-115
CCC(CC(C)C)=NC + methane (C) → isobutane (CC(C)C) + CCC(C)=NC	5
CN(C)CCCCC#N + methane (C) → CCC#N + CCCN(C)C	18
C=CCCCON=O + water (O) → C=CCCCO + O=NO	24
C=C(C)C(N)(O)COC + chlorine (ClCl) → C=C(C)C(N)(O)C(Cl)OC + hydrogen chloride (Cl)	-134
CCCC(=O)C=CCF + methane (C) → CC=CC(=O)CCC + fluoromethane (CF)	17
NC(C=O)C(=O)O + methanol (CO) → COC(=O)C(N)C=O + water (O)	-14
COC(C)N=O + chlorine (ClCl) → CC(N=O)OCCl + hydrogen chloride (Cl)	-132
O=[N+]([O-])CC(F)F + chlorine (ClCl) → O=[N+]([O-])C(Cl)C(F)F + hydrogen chloride (Cl)	-92
CSc1ncncc1F + chlorine (ClCl) → Fc1cncnc1SCCl + hydrogen chloride (Cl)	-104